Computed electron affinities of radicals (isolated molecules, 298.15 K, ±0.6 kcal/mol):

radical: anion, electron affinity (kcal/mol)
CN([NH])c1ccn[nH]1: CN([NH-])c1ccn[nH]1, 21.3
CN(N)C1=CC=N[N]1: CN(N)c1ccn[n-]1, 52.4
CN([NH])c1nnsc1Br: CN([NH-])c1nnsc1Br, 22.7
CN(NCc1cnsc1[O])c1cc(S(C)(=O)=O)cc(Cl)n1: CN(NCc1cnsc1[O-])c1cc(S(C)(=O)=O)cc(Cl)n1, 79.5
[CH2]S(=O)(=O)c1cc(Cl)nc(N(C)NCc2cnsc2O)c1: [CH2-]S(=O)(=O)c1cc(Cl)nc(N(C)NCc2cnsc2O)c1, 70.3
CN(O)C1(O)[N]C(P(C)C)Cc2c[nH]nc21: CN(O)C1(O)[N-]C(P(C)C)Cc2c[nH]nc21, 48.8
CN(O)C1(O)NC(P(C)C)CC2=C[N]N=C21: CN(O)C1(O)NC(P(C)C)Cc2c[n-]nc21, 81.2
CN([O])C1C(Cl)CC1Br: CN([O-])C1C(Cl)CC1Br, 29.0
CN([O])c1ccncn1: CN([O-])c1ccncn1, 40.7
CN([O])c1ncccn1: CN([O-])c1ncccn1, 32.2
CN([O])c1nnc(C#N)n1C(CP(C)C)NN: CN([O-])c1nnc(C#N)n1C(CP(C)C)NN, 56.2
CN(OC=N[O])c1ccc(C(=O)Nc2nnno2)o1: CN(OC=N[O-])c1ccc(C(=O)Nc2nnno2)o1, 57.3
CN(OC=NO)c1ccc(C(=O)[N]c2nnno2)o1: CN(OC=NO)c1ccc(C(=O)[N-]c2nnno2)o1, 97.3
CN(C1=C[N]c2c(Oc3ccnnc3)cccc21)C1CCCS1: CN(c1c[n-]c2c(Oc3ccnnc3)cccc12)C1CCCS1, 61.4